Bond lengths and angles of Cc1ccc(C[C@@H](N=O)C(F)(F)F)cc1, computed (gas phase, atoms numbered as in the SMILES, hydrogens last):

| bond | length (Å) |
| --- | --- |
| C1-C2 | 1.502 |
| C2:C3 | 1.395 |
| C3:C4 | 1.388 |
| C4:C5 | 1.394 |
| C5-C6 | 1.504 |
| C6-C7 | 1.533 |
| C7-N8 | 1.494 |
| N8=O9 | 1.204 |
| C7-C10 | 1.514 |
| C10-F11 | 1.335 |
| C10-F12 | 1.338 |
| C10-F13 | 1.333 |
| C5:C14 | 1.392 |
| C14:C15 | 1.391 |
| C15:C2 | 1.393 |

| angle | value (degrees) |
| --- | --- |
| C1-C2-C3 | 120.9 |
| C1-C2-C15 | 121.0 |
| C3-C2-C15 | 118.1 |
| C2-C3-C4 | 120.9 |
| C3-C4-C5 | 120.8 |
| C4-C5-C6 | 120.3 |
| C4-C5-C14 | 118.5 |
| C6-C5-C14 | 121.2 |
| C5-C6-C7 | 112.0 |
| C6-C7-N8 | 107.5 |
| C6-C7-C10 | 111.6 |
| N8-C7-C10 | 107.5 |
| C7-N8-O9 | 112.6 |
| C7-C10-F11 | 111.0 |